# Computed bond lengths and angles (isolated molecules, atoms numbered as in the SMILES, hydrogens last)

## CC(=O)N[C@H]1CN[C@@H]2CN(C#CC3CCC3)CS[C@@H]21

{"bond": "C1-C2", "length_angstrom": 1.509}
{"bond": "C2=O3", "length_angstrom": 1.218}
{"bond": "C2-N4", "length_angstrom": 1.360}
{"bond": "N4-C5", "length_angstrom": 1.451}
{"bond": "C5-C6", "length_angstrom": 1.546}
{"bond": "C6-N7", "length_angstrom": 1.472}
{"bond": "N7-C8", "length_angstrom": 1.461}
{"bond": "C8-C9", "length_angstrom": 1.514}
{"bond": "C9-N10", "length_angstrom": 1.463}
{"bond": "N10-C11", "length_angstrom": 1.356}
{"bond": "C11#C12", "length_angstrom": 1.209}
{"bond": "C12-C13", "length_angstrom": 1.453}
{"bond": "C13-C14", "length_angstrom": 1.551}
{"bond": "C14-C15", "length_angstrom": 1.543}
{"bond": "C15-C16", "length_angstrom": 1.544}
{"bond": "N10-C17", "length_angstrom": 1.457}
{"bond": "C17-S18", "length_angstrom": 1.800}
{"bond": "S18-C19", "length_angstrom": 1.814}
{"bond": "C19-C5", "length_angstrom": 1.532}
{"bond": "C19-C8", "length_angstrom": 1.534}
{"bond": "C16-C13", "length_angstrom": 1.551}

{"angle": "C1-C2-O3", "value_degrees": 122.4}
{"angle": "C1-C2-N4", "value_degrees": 115.8}
{"angle": "O3-C2-N4", "value_degrees": 121.8}
{"angle": "C2-N4-C5", "value_degrees": 121.5}
{"angle": "N4-C5-C6", "value_degrees": 110.1}
{"angle": "N4-C5-C19", "value_degrees": 110.8}
{"angle": "C6-C5-C19", "value_degrees": 103.1}
{"angle": "C5-C6-N7", "value_degrees": 107.7}
{"angle": "C6-N7-C8", "value_degrees": 106.5}
{"angle": "N7-C8-C9", "value_degrees": 112.1}
{"angle": "N7-C8-C19", "value_degrees": 105.4}
{"angle": "C9-C8-C19", "value_degrees": 116.4}
{"angle": "C8-C9-N10", "value_degrees": 111.5}
{"angle": "C9-N10-C11", "value_degrees": 114.3}

## CC(=O)N[C@H]1CNC[C@H]([C@H](N)CCc2cnno2)C1

{"bond": "C1-C2", "length_angstrom": 1.509}
{"bond": "C2=O3", "length_angstrom": 1.219}
{"bond": "C2-N4", "length_angstrom": 1.360}
{"bond": "N4-C5", "length_angstrom": 1.456}
{"bond": "C5-C6", "length_angstrom": 1.529}
{"bond": "C6-N7", "length_angstrom": 1.453}
{"bond": "N7-C8", "length_angstrom": 1.456}
{"bond": "C8-C9", "length_angstrom": 1.536}
{"bond": "C9-C10", "length_angstrom": 1.539}
{"bond": "C10-N11", "length_angstrom": 1.463}
{"bond": "C10-C12", "length_angstrom": 1.527}
{"bond": "C12-C13", "length_angstrom": 1.523}
{"bond": "C13-C14", "length_angstrom": 1.485}
{"bond": "C14:C15", "length_angstrom": 1.357}
{"bond": "C15:N16", "length_angstrom": 1.376}
{"bond": "N16:N17", "length_angstrom": 1.252}
{"bond": "N17:O18", "length_angstrom": 1.436}
{"bond": "C9-C19", "length_angstrom": 1.532}
{"bond": "C19-C5", "length_angstrom": 1.524}
{"bond": "O18:C14", "length_angstrom": 1.334}

{"angle": "C1-C2-O3", "value_degrees": 122.1}
{"angle": "C1-C2-N4", "value_degrees": 115.9}
{"angle": "O3-C2-N4", "value_degrees": 121.9}
{"angle": "C2-N4-C5", "value_degrees": 121.3}
{"angle": "N4-C5-C6", "value_degrees": 111.0}
{"angle": "N4-C5-C19", "value_degrees": 109.6}
{"angle": "C6-C5-C19", "value_degrees": 110.1}
{"angle": "C5-C6-N7", "value_degrees": 113.4}
{"angle": "C6-N7-C8", "value_degrees": 112.6}
{"angle": "N7-C8-C9", "value_degrees": 115.0}
{"angle": "C8-C9-C10", "value_degrees": 112.6}
{"angle": "C8-C9-C19", "value_degrees": 108.9}
{"angle": "C10-C9-C19", "value_degrees": 110.7}
{"angle": "C9-C10-N11", "value_degrees": 114.4}

## CC(=O)N[C@H]1CNC[C@@H]([C@H](N)CCc2cnno2)C1

{"bond": "C1-C2", "length_angstrom": 1.507}
{"bond": "C2=O3", "length_angstrom": 1.223}
{"bond": "C2-N4", "length_angstrom": 1.356}
{"bond": "N4-C5", "length_angstrom": 1.451}
{"bond": "C5-C6", "length_angstrom": 1.519}
{"bond": "C6-N7", "length_angstrom": 1.458}
{"bond": "N7-C8", "length_angstrom": 1.461}
{"bond": "C8-C9", "length_angstrom": 1.532}
{"bond": "C9-C10", "length_angstrom": 1.535}
{"bond": "C10-N11", "length_angstrom": 1.473}
{"bond": "C10-C12", "length_angstrom": 1.526}
{"bond": "C12-C13", "length_angstrom": 1.532}
{"bond": "C13-C14", "length_angstrom": 1.486}
{"bond": "C14:C15", "length_angstrom": 1.357}
{"bond": "C15:N16", "length_angstrom": 1.376}
{"bond": "N16:N17", "length_angstrom": 1.252}
{"bond": "N17:O18", "length_angstrom": 1.439}
{"bond": "C9-C19", "length_angstrom": 1.536}
{"bond": "C19-C5", "length_angstrom": 1.531}
{"bond": "O18:C14", "length_angstrom": 1.334}

{"angle": "C1-C2-O3", "value_degrees": 122.1}
{"angle": "C1-C2-N4", "value_degrees": 116.2}
{"angle": "O3-C2-N4", "value_degrees": 121.7}
{"angle": "C2-N4-C5", "value_degrees": 121.4}
{"angle": "N4-C5-C6", "value_degrees": 108.6}
{"angle": "N4-C5-C19", "value_degrees": 113.9}
{"angle": "C6-C5-C19", "value_degrees": 109.8}
{"angle": "C5-C6-N7", "value_degrees": 108.3}
{"angle": "C6-N7-C8", "value_degrees": 110.4}
{"angle": "N7-C8-C9", "value_degrees": 110.1}
{"angle": "C8-C9-C10", "value_degrees": 111.6}
{"angle": "C8-C9-C19", "value_degrees": 108.2}
{"angle": "C10-C9-C19", "value_degrees": 116.1}
{"angle": "C9-C10-N11", "value_degrees": 107.9}

## CC(=O)N[C@H]1CNC[C@@H]([C@@H](N)CCc2cnno2)C1

{"bond": "C1-C2", "length_angstrom": 1.509}
{"bond": "C2=O3", "length_angstrom": 1.220}
{"bond": "C2-N4", "length_angstrom": 1.359}
{"bond": "N4-C5", "length_angstrom": 1.450}
{"bond": "C5-C6", "length_angstrom": 1.523}
{"bond": "C6-N7", "length_angstrom": 1.452}
{"bond": "N7-C8", "length_angstrom": 1.459}
{"bond": "C8-C9", "length_angstrom": 1.534}
{"bond": "C9-C10", "length_angstrom": 1.539}
{"bond": "C10-N11", "length_angstrom": 1.464}
{"bond": "C10-C12", "length_angstrom": 1.526}
{"bond": "C12-C13", "length_angstrom": 1.529}
{"bond": "C13-C14", "length_angstrom": 1.483}
{"bond": "C14:C15", "length_angstrom": 1.356}
{"bond": "C15:N16", "length_angstrom": 1.376}
{"bond": "N16:N17", "length_angstrom": 1.252}
{"bond": "N17:O18", "length_angstrom": 1.437}
{"bond": "C9-C19", "length_angstrom": 1.528}
{"bond": "C19-C5", "length_angstrom": 1.524}
{"bond": "O18:C14", "length_angstrom": 1.336}

{"angle": "C1-C2-O3", "value_degrees": 122.1}
{"angle": "C1-C2-N4", "value_degrees": 115.9}
{"angle": "O3-C2-N4", "value_degrees": 122.0}
{"angle": "C2-N4-C5", "value_degrees": 121.8}
{"angle": "N4-C5-C6", "value_degrees": 109.7}
{"angle": "N4-C5-C19", "value_degrees": 111.9}
{"angle": "C6-C5-C19", "value_degrees": 110.3}
{"angle": "C5-C6-N7", "value_degrees": 113.1}
{"angle": "C6-N7-C8", "value_degrees": 112.8}
{"angle": "N7-C8-C9", "value_degrees": 114.7}
{"angle": "C8-C9-C10", "value_degrees": 112.5}
{"angle": "C8-C9-C19", "value_degrees": 108.7}
{"angle": "C10-C9-C19", "value_degrees": 111.1}
{"angle": "C9-C10-N11", "value_degrees": 114.3}